Conformers (calculated, isolated molecules, atoms numbered as in the SMILES, hydrogens last, ±0.1 kcal/mol):

**CC(C)[C@](N)(O)C1CC1**

conformer	shape	energy above the lowest (kcal/mol)
1	C1-C2-C4-N5 -69°; C2-C4-N5-H17 -69°; C2-C4-O6-H19 168°; C2-C4-C7-C8 146°	0.00
2	C1-C2-C4-N5 -57°; C2-C4-N5-H17 -176°; C2-C4-O6-H19 55°; C2-C4-C7-C8 159°	0.60
3	C1-C2-C4-N5 -66°; C2-C4-N5-H17 165°; C2-C4-O6-H19 85°; C2-C4-C7-C8 155°	0.75
4	C1-C2-C4-N5 58°; C2-C4-N5-H17 -171°; C2-C4-O6-H19 -76°; C2-C4-C7-C8 -93°	1.50
5	C1-C2-C4-N5 -61°; C2-C4-N5-H17 -163°; C2-C4-O6-H19 -84°; C2-C4-C7-C8 -86°	1.54

**CC(C)[C@H](N)[C@H](C)[C@H]1[C@H](C(N)=O)[C@H](SCF)CCO[C@@H]1[Si](C)(C)C**

conformer	shape	energy above the lowest (kcal/mol)
1	C1-C2-C4-N5 64°; C2-C4-N5-H33 -48°; C2-C4-C6-C7 -146°; C4-C6-C8-C9 78°; C8-C9-C10-N11 168°	0.00
2	C1-C2-C4-N5 63°; C2-C4-N5-H33 -40°; C2-C4-C6-C7 -43°; C4-C6-C8-C9 84°; C8-C9-C10-N11 127°	0.83
3	C1-C2-C4-N5 -157°; C2-C4-N5-H33 -48°; C2-C4-C6-C7 -50°; C4-C6-C8-C9 74°; C8-C9-C10-N11 131°	0.94
4	C1-C2-C4-N5 -44°; C2-C4-N5-H33 -179°; C2-C4-C6-C7 -159°; C4-C6-C8-C9 -154°; C8-C9-C10-N11 -176°	1.55
5	C1-C2-C4-N5 -38°; C2-C4-N5-H33 -45°; C2-C4-C6-C7 -156°; C4-C6-C8-C9 72°; C8-C9-C10-N11 165°	1.96

**CC(C)[C@H](N)[C@H](C)[C@H]1[C@@H](C(N)=O)[C@@H](SCF)CCO[C@H]1[Si](C)(C)C**

conformer	shape	energy above the lowest (kcal/mol)
1	C1-C2-C4-N5 63°; C2-C4-N5-H33 155°; C2-C4-C6-C7 -53°; C4-C6-C8-C9 69°; C8-C9-C10-N11 114°; hydrogen bond N5-H···O12 2.18 Å	0.00
2	C1-C2-C4-N5 62°; C2-C4-N5-H33 33°; C2-C4-C6-C7 -54°; C4-C6-C8-C9 71°; C8-C9-C10-N11 -80°	3.15
3	C1-C2-C4-N5 43°; C2-C4-N5-H33 -62°; C2-C4-C6-C7 22°; C4-C6-C8-C9 81°; C8-C9-C10-N11 120°	6.44
4	C1-C2-C4-N5 -151°; C2-C4-N5-H33 163°; C2-C4-C6-C7 -55°; C4-C6-C8-C9 70°; C8-C9-C10-N11 -83°	7.18
5	C1-C2-C4-N5 37°; C2-C4-N5-H33 47°; C2-C4-C6-C7 47°; C4-C6-C8-C9 57°; C8-C9-C10-N11 -60°	8.87

**CC(C)[C@H](N)[C@]1(C)CSCC[C@H]2[C@@H]1[C@]2(Cl)C(N)=O**

conformer	shape	energy above the lowest (kcal/mol)
1	C1-C2-C4-N5 38°; C2-C4-N5-H27 167°; C2-C4-C6-C7 51°; C13-C14-C16-N17 143°; C14-C16-N17-H40 6°	0.00
2	C1-C2-C4-N5 -177°; C2-C4-N5-H27 62°; C2-C4-C6-C7 40°; C13-C14-C16-N17 144°; C14-C16-N17-H40 -8°	2.96
3	C1-C2-C4-N5 -73°; C2-C4-N5-H27 76°; C2-C4-C6-C7 -168°; C13-C14-C16-N17 144°; C14-C16-N17-H40 176°	3.01